Proton affinities of COC1CC(Cl)OC1=O (computed, gas phase, 298.15 K, machine-learned potential, ±0.02 eV)

ion formed: atom; proton affinity (eV)
COC1CC(Cl)OC1=[OH+]: O; 8.434
C[OH+]C1CC(Cl)OC1=O: O; 8.048